Geometry and vibrations of C(=N/c1cnn[nH]1)/[C@@H]1CSC[C@@H]1Sc1nnc[nH]1, C9H11N7S2, calculated (gas phase, Å, at the energy minimum):

Vibrational wavenumbers, cm⁻¹: 42, 44, 69, 74, 84, 113, 129, 140, 150, 226, 252, 269, 276, 300, 324, 404, 470, 506, 527, 536, 579, 608, 638, 655, 660, 695, 705, 720, 740, 754, 826, 834, 840, 908, 914, 937, 959, 978, 988, 1011, 1019, 1031, 1051, 1067, 1082, 1084, 1117, 1133, 1140, 1193, 1218, 1222, 1232, 1241, 1282, 1287, 1310, 1320, 1330, 1362, 1370, 1420, 1430, 1447, 1496, 1497, 1503, 1540, 1586, 1714, 3057, 3072, 3092, 3105, 3121, 3129, 3133, 3281, 3288, 3644, 3656
Zero-point energy: 569 kJ/mol
Entropy at 298.15 K (vibrations below 60 cm^-1 counted as 60): 533.5 J/(mol K)
Rotational constants (GHz): 0.612, 0.295, 0.243

29
C(=N/c1cnn[nH]1)/[C@@H]1CSC[C@@H]1Sc1nnc[nH]1 C9H11N7S2
C -2.3040 0.6733 -0.0824
C 1.5902 -0.7897 0.3092
H 2.7791 0.0666 1.9170
H 0.5616 -3.2530 1.0466
C -0.9631 0.5073 -3.4097
N 0.1577 -0.8712 -2.1742
C -1.4504 1.2974 0.8044
N -0.7832 -0.7630 -3.1883
N -2.7415 1.5951 -0.9815
C 2.7201 -0.8479 1.3264
N -0.7771 0.9823 1.9787
C 0.2820 -1.1077 1.0554
H 3.6795 -1.0241 0.8479
H -0.9466 3.3519 0.7899
N -1.4425 2.5795 0.3801
S 2.3019 -2.2538 2.4104
H -2.6359 -0.3476 -0.1191
H -0.0700 -2.6352 2.5839
S 1.6199 0.7913 -0.5732
H -0.2349 2.2485 -2.4378
C -0.0508 -0.0613 2.0849
H 1.7266 -1.5640 -0.4448
H -1.6470 0.9309 -4.1218
N -2.2042 2.7518 -0.7116
C 0.4958 0.3467 -1.8347
N -0.1651 1.2582 -2.5977
H -0.5183 -1.2311 0.3295
C 0.6036 -2.4281 1.7541
H 0.4166 -0.2028 3.0585